Electron affinities of radicals, computed (isolated molecules, 298.15 K, ±2 kJ/mol)

radical	anion	electron affinity (kJ/mol)
[NH]Cc1cc(C2CC2)on1	[NH-]Cc1cc(C2CC2)on1	107.2
O=S(=O)([C]1OCCC2SCCC12)c1ccncn1	O=S(=O)(c1ccncn1)[C-]1OCCC2SCCC12	210.9
[CH2]C(=O)Nc1ncccc1F	[CH2-]C(=O)Nc1ncccc1F	190.7
CC(=O)[N]c1ncccc1F	CC(=O)[N-]c1ncccc1F	275.3